## Heats of reaction (calculated, isolated molecules, 298.15 K, ±0.7 kcal/mol)

reaction: ΔH (kcal/mol), Gibbs energy of reaction (kcal/mol), log10 K
CS(=O)C1CC(=O)OC1=O + ClCl → O=C1CC(S(=O)CCl)C(=O)O1 + Cl: -24.5, -23.6, 17.3
CS(=O)C1CC(=O)OC1=O + ClCl → CS(=O)C1C(=O)OC(=O)C1Cl + Cl: -22.6, -22.0, 16.1